Geometry and vibrations (computed, isolated molecules, Å, at the energy minimum):

**C(=C/[C@]12CCN[C@H]1OC[C@H]1NCC[C@H]12)/[C@H]1COc2nc[nH]c21, C16H22N4O2**

44
C16H22N4O2
C -0.2099 -2.2200 -0.7759
H 3.0075 2.0572 2.5638
H -1.1943 -2.4118 -1.1937
C 2.2020 2.5971 2.0618
C 1.0365 -0.8536 0.8581
H -1.8992 -1.6812 2.8537
C 3.2953 2.8887 -1.9290
H 1.8228 -2.1493 -1.5380
C 2.2733 2.1264 -0.1684
H 1.5077 2.9915 2.7978
H -2.3361 1.5458 -0.6662
N -3.2917 -1.6646 -0.0316
C 1.5226 1.6418 1.0222
H -3.1736 -3.4765 1.0419
H 3.6541 2.9400 -2.9415
O 2.7968 3.7278 1.3721
H 0.4521 1.8599 0.9514
H -1.0379 -2.6918 1.7130
N 2.5021 1.8682 -1.4950
H 2.1609 1.0512 -1.9945
N 0.7164 -0.4452 -2.1018
N 3.5800 3.7788 -0.9811
C -2.5572 0.5171 -0.9811
C -0.2319 -0.9005 0.0242
C 2.9327 3.2742 0.0931
C 1.7411 0.1862 1.3168
H 1.4030 -1.8334 1.1486
H -1.1678 0.1574 1.6240
C 0.8122 -1.9114 -1.8710
H -3.3850 0.2205 0.9528
H -3.9564 -2.1645 1.9320
O -1.5250 0.0343 -1.8127
H -3.4605 0.5355 -1.5896
H -4.2561 -1.6190 -0.3332
C -1.4361 -0.6729 0.9690
C -0.2571 0.0765 -1.1693
H -0.0470 1.1170 -0.9095
C -1.8031 -1.9239 1.7977
H 2.6262 -0.0376 1.9040
H 0.3695 -0.2565 -3.0340
C -2.7481 -0.3427 0.2493
H 0.0918 -3.0706 -0.1665
H 0.6201 -2.4626 -2.7894
C -3.1528 -2.4036 1.2257

Frequencies (harmonic, cm-1): 34, 47, 60, 75, 93, 105, 139, 162, 174, 197, 228, 239, 258, 296, 312, 338, 347, 373, 408, 437, 462, 496, 535, 567, 587, 614, 635, 659, 671, 693, 714, 719, 755, 762, 774, 796, 806, 821, 836, 860, 882, 902, 909, 933, 944, 951, 956, 969, 982, 992, 997, 1005, 1018, 1025, 1031, 1052, 1066, 1090, 1101, 1109, 1124, 1141, 1158, 1160, 1169, 1180, 1200, 1228, 1235, 1240, 1248, 1252, 1260, 1275, 1282, 1287, 1304, 1309, 1315, 1322, 1328, 1348, 1362, 1362, 1384, 1388, 1395, 1404, 1405, 1408, 1419, 1435, 1447, 1452, 1470, 1496, 1504, 1505, 1508, 1526, 1533, 1534, 1662, 1691, 2913, 2982, 2983, 3003, 3042, 3049, 3054, 3058, 3075, 3081, 3087, 3096, 3103, 3123, 3126, 3138, 3144, 3148, 3267, 3448, 3528, 3532
Zero-point energy: 996.6 kJ/mol
Entropy at 298.15 K (vibrations below 60 cm^-1 counted as 60): 564.4 J/(mol K)
Rotational constants (GHz): 0.586, 0.190, 0.174

**C=CCC[C@H](C=C)C(C)C, C10H18**

28
C10H18
C 3.0326 -0.1251 -1.8008
H 3.2857 0.6934 0.1022
C 1.5014 1.6017 -0.8228
C 2.6856 0.6869 -0.8032
C -1.0292 -0.1238 -1.0133
H -2.5141 0.2101 2.7696
H -1.8303 0.6079 -1.0694
H 1.0342 1.3801 1.2703
H -0.0867 -1.7262 -2.0019
H 3.9006 -0.7650 -1.7323
H -0.1635 -0.3588 2.3021
H 1.8445 2.6349 -0.7287
H 2.4532 -0.1643 -2.7144
H -1.8251 -2.1766 2.3997
C -0.8985 -0.4416 1.4948
C -2.0577 0.4948 1.8215
C -1.3841 -1.8847 1.4465
H 0.6426 -0.8090 0.0667
C 0.5137 1.3118 0.3101
H -2.8332 0.4388 1.0567
C -0.1492 -0.0650 0.1999
H -2.1403 -2.0121 0.6715
H -0.2547 2.0879 0.3140
H -1.7370 1.5321 1.9067
C -0.8801 -0.9896 -2.0154
H -0.5647 -2.5700 1.2265
H 0.9954 1.5157 -1.7859
H -1.5413 -0.9843 -2.8706

Frequencies (harmonic, cm-1): 32, 52, 76, 82, 121, 180, 229, 232, 258, 265, 319, 345, 365, 413, 447, 462, 550, 649, 693, 791, 851, 887, 920, 929, 934, 938, 965, 973, 1005, 1017, 1028, 1037, 1057, 1094, 1115, 1152, 1207, 1218, 1246, 1258, 1310, 1316, 1324, 1330, 1356, 1368, 1382, 1391, 1408, 1422, 1458, 1466, 1486, 1494, 1495, 1500, 1513, 1517, 1688, 1694, 3011, 3018, 3026, 3030, 3031, 3036, 3070, 3083, 3104, 3106, 3110, 3117, 3130, 3132, 3140, 3143, 3229, 3233
Zero-point energy: 670.3 kJ/mol
Entropy at 298.15 K (vibrations below 60 cm^-1 counted as 60): 458.9 J/(mol K)
Rotational constants (GHz): 1.872, 0.782, 0.696